Calculated geometry of O=C(N[C@H]1CCc2cnncc21)N1CC[C@@H]2CCCCC[C@@H]2C1, C18H26N4O (isolated molecules, Å, at the energy minimum)

Rotational constants (GHz): 0.570, 0.117, 0.109

49
C18H26N4O
H 1.9136 0.8304 4.4529
C 0.9583 2.5329 1.7696
H 1.9494 3.0364 3.5920
H 3.8744 2.0655 1.4497
N -1.0320 -0.6574 -1.3545
C 3.1662 0.4762 2.7165
N -0.9594 0.9518 0.3375
H 2.0917 -0.8475 4.0024
H 0.3678 3.4553 1.6879
H 1.7983 1.1396 0.3370
H -3.5940 -2.2585 -1.0649
H -4.2117 -2.8396 -3.7069
H -2.4396 -3.7553 -5.8816
N -0.5270 -3.0498 -5.7666
C -1.5585 -1.9251 -1.8140
H 3.0385 -0.0602 1.7729
H -1.7597 2.3459 1.6429
H -3.3862 -4.0414 -2.7247
C -3.3118 -3.0277 -3.1246
H -0.5996 2.8011 -0.5400
H 4.1721 2.3339 3.1426
H -1.9039 0.6501 2.1468
C -1.2882 -0.3220 -0.0293
H -0.2295 2.0194 3.4616
O -1.7699 -1.1378 0.7436
N 0.4251 -2.4522 -5.0514
H -1.2362 -2.6802 -1.0956
H 0.7558 -0.4033 1.9099
H 4.0642 0.0564 3.1728
C 0.6329 0.1713 2.8323
H 0.9979 -1.5983 -3.2819
C 0.0452 1.5454 2.5124
C -0.0860 1.8432 -0.4078
C 3.4230 1.9656 2.4389
C -1.0596 -2.2756 -3.1905
C -1.2405 1.3838 1.6988
C -2.0472 -2.8932 -3.9284
C -1.7275 -3.2717 -5.2261
H 0.1189 1.4362 -1.3931
C 1.2256 2.0686 0.3402
H 1.8172 2.8169 -0.1932
C 0.1742 -2.0769 -3.7946
H 2.5566 3.8919 2.1989
H -1.1236 0.0911 -2.0222
C 1.9574 0.1553 3.5932
H -0.1208 -0.3684 3.4098
C 2.2239 2.9087 2.5416
H -3.4447 -1.0246 -2.3189
C -3.0910 -2.0057 -1.9936